Computed tautomeric equilibria (isolated molecules, 298.15 K, from a machine-learned potential, ±2 kJ/mol)

| tautomer A | tautomer B | ΔH (A to B) (kJ/mol) | ΔG (A to B) (kJ/mol) | B at equilibrium (%) |
| --- | --- | --- | --- | --- |
| OC=CC=CCCc1ccccc1 | O=CCC=CCCc1ccccc1 | -18.1 | -18.3 | >99 |
| C=C(O)Oc1cnc(F)nc1 | CC(=O)Oc1cnc(F)nc1 | -110.6 | -112.9 | >99 |
| C=C(O)c1ncnc(B(O)O)n1 | CC(=O)c1ncnc(B(O)O)n1 | -9.6 | -13.5 | >99 |
| C=C(O)Nc1cccc(C(O)=CC)c1 | CCC(=O)c1cccc(NC(C)=O)c1 | -150.8 | -152.2 | >99 |
| CC=C(O)c1cccc(NC(C)=O)c1 | CCC(=O)c1cccc(NC(C)=O)c1 | -48.2 | -46.2 | >99 |
| C=C(O)Nc1cccc(C(=O)CC)c1 | CCC(=O)c1cccc(NC(C)=O)c1 | -103.3 | -105.2 | >99 |
| CC=C(O)c1cccc(N=C(C)O)c1 | CCC(=O)c1cccc(NC(C)=O)c1 | -90.0 | -89.9 | >99 |
| C=C(C)COC(=C)S | C=C(C)COC(C)=S | -62.6 | -63.4 | >99 |
| COC(=O)C1C=C(O)N(S)C1 | COC(=O)C1CC(=O)N(S)C1 | -97.1 | -99.1 | >99 |
| COC(O)=C1CC(=O)N(S)C1 | COC(=O)C1CC(=O)N(S)C1 | -117.6 | -113.3 | >99 |
| COC(O)=C1C=C(O)N(S)C1 | COC(=O)C1CC(=O)N(S)C1 | -191.3 | -191.1 | >99 |
| OC(=NCCl)OCc1ccccc1 | O=C(NCCl)OCc1ccccc1 | -80.2 | -81.1 | >99 |
| OC(=C1CC1)C1CC1 | O=C(C1CC1)C1CC1 | -108.8 | -106.0 | >99 |
| CS(=O)(=O)C1=C(O)OCC1F | CS(=O)(=O)C1C(=O)OCC1F | -39.8 | -40.9 | >99 |
| CON1CC(N)C=C1O | CON1CC(N)CC1=O | -78.2 | -78.8 | >99 |
| O=C(CCCl)C(O)=C[SiH3] | O=C(C[SiH3])C(=O)CCCl | -14.9 | -14.9 | >99 |
| OC(=C[SiH3])C(O)=CCCl | O=C(C[SiH3])C(=O)CCCl | -66.0 | -65.8 | >99 |
| O=C(C[SiH3])C(O)=CCCl | O=C(C[SiH3])C(=O)CCCl | -10.3 | -9.8 | 98 |